# Computed deprotonation enthalpies (gas phase, 298.15 K, from a machine-learned potential, ±2 kJ/mol)

## CSc1ccc(NC(C)=O)nn1

ion formed: atom; deprotonation enthalpy (kJ/mol)
- CSc1ccc([N-]C(C)=O)nn1: N; 1442
- [CH2-]C(=O)Nc1ccc(SC)nn1: C; 1505

## CSc1ccc(S)nn1

- CSc1ccc([S-])nn1: S; 1394